# Reaction thermochemistry (calculated, gas phase, 298.15 K, ±0.6 kcal/mol)

reaction                                                                                                                       heat of reaction (kcal/mol)  Gibbs energy of reaction (kcal/mol)  log10 K
O=[N+]([O-])c1cc(S(=O)(=O)CCl)[nH]n1 + Cl (hydrogen chloride) → CS(=O)(=O)c1cc([N+](=O)[O-])n[nH]1 + ClCl (chlorine)           22.5                         21.7                                 -15.9
CS(=O)(=O)c1[nH]nc([N+](=O)[O-])c1[N+](=O)[O-] + O (water) → CS(=O)(=O)c1cc([N+](=O)[O-])n[nH]1 + O[N+](=O)[O-] (nitric acid)  16.4                         14.6                                 -10.7
CS(=O)(=O)c1cc(N)n[nH]1 + 2 O (water) → CS(=O)(=O)c1cc([N+](=O)[O-])n[nH]1 + 3 [H][H] (hydrogen)                               116.8                        113.6                                -83.3
CS(=O)(=O)c1[nH]nc([N+](=O)[O-])c1Cl + Cl (hydrogen chloride) → CS(=O)(=O)c1cc([N+](=O)[O-])n[nH]1 + ClCl (chlorine)           21.5                         20.8                                 -15.2
CN(C)C(C)(Cl)C=Cc1cccs1 → C=C(C=Cc1cccs1)N(C)C + Cl (hydrogen chloride)                                                        14.0                         3.4                                  -2.5
C=C(C(Br)Cc1cccs1)N(C)C → C=C(C=Cc1cccs1)N(C)C + Br (hydrogen bromide)                                                         8.5                          -2.6                                 1.9
CC(C=Cc1cccs1)N(C)C → C=C(C=Cc1cccs1)N(C)C + [H][H] (hydrogen)                                                                 22.5                         14.2                                 -10.4
C=CC(=C)N(C)C + Cc1cccs1 (2-methylthiophene) → C=C(C=Cc1cccs1)N(C)C + C (methane)                                              -9.0                         -6.5                                 4.8
C=C(C=Cc1sccc1Cl)N(C)C + Cl (hydrogen chloride) → C=C(C=Cc1cccs1)N(C)C + ClCl (chlorine)                                       28.4                         27.8                                 -20.4
C=C(CC(Br)c1cccs1)N(C)C → C=C(C=Cc1cccs1)N(C)C + Br (hydrogen bromide)                                                         11.3                         0.3                                  -0.3
C=C(C=Cc1cc([N+](=O)[O-])cs1)N(C)C + O (water) → C=C(C=Cc1cccs1)N(C)C + O[N+](=O)[O-] (nitric acid)                            29.2                         27.6                                 -20.3
C=C(C(Br)C(Br)c1cccs1)N(C)C → C=C(C=Cc1cccs1)N(C)C + BrBr (bromine)                                                            19.4                         7.5                                  -5.5
CCC(Cl)C(=NC)OC + Cl (hydrogen chloride) → CCCC(=NC)OC + ClCl (chlorine)                                                       28.1                         27.3                                 -20.0
CCCC(NC)OC → CCCC(=NC)OC + [H][H] (hydrogen)                                                                                   12.9                         4.4                                  -3.2
CC (ethane) + CCC(=NC)OC → CCCC(=NC)OC + C (methane)                                                                           -3.0                         -1.8                                 1.3
CCC (propane) + CN=C(C)OC → CCCC(=NC)OC + C (methane)                                                                          -2.1                         -0.1                                 0.1
CCCC(=NC)OCCl + Cl (hydrogen chloride) → CCCC(=NC)OC + ClCl (chlorine)                                                         30.1                         29.5                                 -21.6
CC(C(=O)O)S(C)=O + O (water) → CC(C=O)S(C)=O + OO (hydrogen peroxide)                                                          91.0                         88.5                                 -64.9
COC(O)C(C)S(C)=O → CC(C=O)S(C)=O + CO (methanol)                                                                               15.7                         1.7                                  -1.3
CC(CO)S(C)=O → CC(C=O)S(C)=O + [H][H] (hydrogen)                                                                               21.4                         11.9                                 -8.7
CC(C(O)O)S(C)=O → CC(C=O)S(C)=O + O (water)                                                                                    11.4                         -0.9                                 0.7
CC(C(O)C#N)S(C)=O → CC(C=O)S(C)=O + C#N (hydrogen cyanide)                                                                     16.3                         4.4                                  -3.2
CC=O (acetaldehyde) + CCS(C)=O → CC(C=O)S(C)=O + C (methane)                                                                   -1.6                         0.4                                  -0.3
CN=CC(C)S(C)=O + O (water) → CC(C=O)S(C)=O + CN (methylamine)                                                                  6.9                          5.4                                  -4.0
CC(C=NO)S(C)=O + O (water) → CC(C=O)S(C)=O + NO (hydroxylamine)                                                                14.7                         12.7                                 -9.3
C#CCC(O)(O)C#CCCl + Cl (hydrogen chloride) → C#CCC(O)(O)C#CC + ClCl (chlorine)                                                 23.4                         22.5                                 -16.5
C#CC(Cl)C(O)(O)C#CC + Cl (hydrogen chloride) → C#CCC(O)(O)C#CC + ClCl (chlorine)                                               24.2                         23.5                                 -17.2
C=CCC(O)(O)C#CC → C#CCC(O)(O)C#CC + [H][H] (hydrogen)                                                                          41.2                         32.2                                 -23.6
C#CC=C(O)C#CC + O (water) → C#CCC(O)(O)C#CC                                                                                    -6.5                         4.8                                  -3.5
C#CCC(O)(O)C=CC → C#CCC(O)(O)C#CC + [H][H] (hydrogen)                                                                          42.9                         33.0                                 -24.2
C#CC (propyne) + C#CCC(C)(O)O → C#CCC(O)(O)C#CC + C (methane)                                                                  0.2                          0.1                                  -0.1
C#CCC (ethylacetylene) + CC#CC(O)O → C#CCC(O)(O)C#CC + C (methane)                                                             -8.0                         -5.5                                 4.1
CN(CCl)N1CCN(C(C)(C)C)CC1 + Cl (hydrogen chloride) → CN(C)N1CCN(C(C)(C)C)CC1 + ClCl (chlorine)                                 34.4                         33.8                                 -24.8
CC (ethane) + CC(C)N1CCN(N(C)C)CC1 → CN(C)N1CCN(C(C)(C)C)CC1 + C (methane)                                                     -9.7                         -8.3                                 6.1
CN(C)N1CCN(C(C)(C)C)CC1Cl + Cl (hydrogen chloride) → CN(C)N1CCN(C(C)(C)C)CC1 + ClCl (chlorine)                                 34.7                         34.1                                 -25.0
O=C=CCCc1ccccc1[N+](=O)[O-] + O (water) → O=C=CCCc1ccccc1 + O[N+](=O)[O-] (nitric acid)                                        28.4                         26.3                                 -19.3
CC=C=O + CCc1ccccc1 (ethylbenzene) → O=C=CCCc1ccccc1 + C (methane)                                                             -3.6                         -1.0                                 0.8
O=C=CCC(Cl)c1ccccc1 + Cl (hydrogen chloride) → O=C=CCCc1ccccc1 + ClCl (chlorine)                                               30.0                         29.4                                 -21.6
O=C=CCCc1ccc([N+](=O)[O-])cc1 + O (water) → O=C=CCCc1ccccc1 + O[N+](=O)[O-] (nitric acid)                                      30.7                         29.2                                 -21.4
O=C=CCCc1cccc(Cl)c1 + Cl (hydrogen chloride) → O=C=CCCc1ccccc1 + ClCl (chlorine)                                               29.6                         28.9                                 -21.2
O=C=CCCc1ccc(Cl)cc1 + Cl (hydrogen chloride) → O=C=CCCc1ccccc1 + ClCl (chlorine)                                               29.4                         28.8                                 -21.1
O=C=CC(Cl)Cc1ccccc1 + Cl (hydrogen chloride) → O=C=CCCc1ccccc1 + ClCl (chlorine)                                               30.1                         29.4                                 -21.6
CCC=C=O + Cc1ccccc1 (toluene) → O=C=CCCc1ccccc1 + C (methane)                                                                  -3.4                         -0.3                                 0.2
COOC(=O)C(Cl)[N+](=O)[O-] + Cl (hydrogen chloride) → COOC(=O)C[N+](=O)[O-] + ClCl (chlorine)                                   20.7                         19.4                                 -14.2
CC[N+](=O)[O-] + COOC=O → COOC(=O)C[N+](=O)[O-] + C (methane)                                                                  -1.7                         0.5                                  -0.3
O=C(C[N+](=O)[O-])OOCCl + Cl (hydrogen chloride) → COOC(=O)C[N+](=O)[O-] + ClCl (chlorine)                                     28.5                         27.8                                 -20.4
COOC(=O)CN + 2 O (water) → COOC(=O)C[N+](=O)[O-] + 3 [H][H] (hydrogen)                                                         110.3                        107.3                                -78.6
COOC(C)=O + C[N+](=O)[O-] (nitromethane) → COOC(=O)C[N+](=O)[O-] + C (methane)                                                 3.7                          6.8                                  -5.0
CO (methanol) + O=C(O)C[N+](=O)[O-] → COOC(=O)C[N+](=O)[O-] + [H][H] (hydrogen)                                                74.1                         77.9                                 -57.1